**Reaction energies (calculated, isolated molecules, 298.15 K, machine-learned potential, ±2 kJ/mol)**

reaction: heat of reaction (kJ/mol)
O=CC1CCC(O)CC1 = O=CC1CC=CCC1 + water (O): 43.6
O=CC1CCC(O)CC1 + water (O) = OC1CCC(C(O)O)CC1: -28.5
CC1CCCCC1C=O + water (O) = CC1CCCCC1C(O)O: -25.9
CC1CCCCC1C=O + chlorine (ClCl) = CC1CCCC(Cl)C1C=O + hydrogen chloride (Cl): -129.5
OC1C=CCC1 + chlorine (ClCl) = OC1C=CCC1Cl + hydrogen chloride (Cl): -127.1
OC1C=CCC1 + bromine (BrBr) = OC1CCC(Br)C1Br: -121.9
NCC(=O)NCS + methane (C) = CC(=O)NCS + methylamine (CN): 26.2
NCC(=O)NCS + chlorine (ClCl) = NC(Cl)C(=O)NCS + hydrogen chloride (Cl): -127.0
O=C(C=CCCl)CF + water (O) = O=C(CF)CC(O)CCl: -50.7
O=C(C=CCCl)CF + 1,3-butadiene (C=CC=C) = O=C(CF)C1CC=CCC1CCl: -169.2
CN(C)CC(=O)O + chlorine (ClCl) = CN(CCl)CC(=O)O + hydrogen chloride (Cl): -137.7
CN(C)CC(=O)O + methylamine (CN) = CNC(=O)CN(C)C + water (O): -36.3